## Calculated reaction enthalpies from bond strengths (isolated molecules, 298.15 K, bond dissociation enthalpies in kJ/mol, ±3 kJ/mol)

COC(=O)CC=Cc1cccc(S(C)(=O)=O)c1 + C → CCC(=O)OC + C=Cc1cccc(S(C)(=O)=O)c1
Broken: C-C in COC(=O)CC=Cc1cccc(S(C)(=O)=O)c1 406.4, C-H in C 438.0
Formed: C-C in CCC(=O)OC 362.2, C-H in C=Cc1cccc(S(C)(=O)=O)c1 464.7
ΔH = 844.4 - 826.9 = 17.5 kJ/mol